Computed conformers (isolated molecules, atoms numbered as in the SMILES, hydrogens last, from a machine-learned potential, ±0.1 kcal/mol):

C=CCCSSCCCO:

conformer,shape,ΔE (kcal/mol)
1,C1-C2-C3-C4 -121°; C2-C3-C4-S5 64°; C3-C4-S5-S6 75°; C4-S5-S6-C7 -93°; S5-S6-C7-C8 -57°,0.00
2,C1-C2-C3-C4 0°; C2-C3-C4-S5 176°; C3-C4-S5-S6 66°; C4-S5-S6-C7 -95°; S5-S6-C7-C8 -63°,0.19
3,C1-C2-C3-C4 -1°; C2-C3-C4-S5 -72°; C3-C4-S5-S6 -66°; C4-S5-S6-C7 -95°; S5-S6-C7-C8 69°,0.41
4,C1-C2-C3-C4 -116°; C2-C3-C4-S5 -175°; C3-C4-S5-S6 -65°; C4-S5-S6-C7 94°; S5-S6-C7-C8 68°,0.48
5,C1-C2-C3-C4 -112°; C2-C3-C4-S5 -178°; C3-C4-S5-S6 -61°; C4-S5-S6-C7 -93°; S5-S6-C7-C8 62°,0.66

C=CCCSSCCO:

conformer,shape,ΔE (kcal/mol)
1,C1-C2-C3-C4 116°; C2-C3-C4-S5 177°; C3-C4-S5-S6 -176°; C4-S5-S6-C7 -94°; S5-S6-C7-C8 65°,0.00
2,C1-C2-C3-C4 -105°; C2-C3-C4-S5 -68°; C3-C4-S5-S6 79°; C4-S5-S6-C7 89°; S5-S6-C7-C8 -66°,0.16
3,C1-C2-C3-C4 -121°; C2-C3-C4-S5 70°; C3-C4-S5-S6 92°; C4-S5-S6-C7 -89°; S5-S6-C7-C8 -54°,0.31
4,C1-C2-C3-C4 3°; C2-C3-C4-S5 71°; C3-C4-S5-S6 67°; C4-S5-S6-C7 85°; S5-S6-C7-C8 69°,0.46
5,C1-C2-C3-C4 118°; C2-C3-C4-S5 67°; C3-C4-S5-S6 -178°; C4-S5-S6-C7 -85°; S5-S6-C7-C8 -69°,0.57

C=CCCSSCN:

conformer,shape,ΔE (kcal/mol)
1,C1-C2-C3-C4 -116°; C2-C3-C4-S5 -179°; C3-C4-S5-S6 68°; C4-S5-S6-C7 88°; S5-S6-C7-N8 59°,0.00
2,C1-C2-C3-C4 -1°; C2-C3-C4-S5 179°; C3-C4-S5-S6 69°; C4-S5-S6-C7 87°; S5-S6-C7-N8 60°,0.37
3,C1-C2-C3-C4 -116°; C2-C3-C4-S5 -179°; C3-C4-S5-S6 67°; C4-S5-S6-C7 98°; S5-S6-C7-N8 -60°,0.60
4,C1-C2-C3-C4 0°; C2-C3-C4-S5 177°; C3-C4-S5-S6 65°; C4-S5-S6-C7 -96°; S5-S6-C7-N8 -58°,0.71
5,C1-C2-C3-C4 -2°; C2-C3-C4-S5 179°; C3-C4-S5-S6 67°; C4-S5-S6-C7 97°; S5-S6-C7-N8 -60°,0.93

C=CCCSSCOc1ccccc1:

conformer,shape,ΔE (kcal/mol)
1,C1-C2-C3-C4 118°; C2-C3-C4-S5 -65°; C3-C4-S5-S6 -76°; C4-S5-S6-C7 98°; S5-S6-C7-O8 -84°,0.00
2,C1-C2-C3-C4 2°; C2-C3-C4-S5 71°; C3-C4-S5-S6 54°; C4-S5-S6-C7 82°; S5-S6-C7-O8 -65°,0.73
3,C1-C2-C3-C4 -3°; C2-C3-C4-S5 176°; C3-C4-S5-S6 61°; C4-S5-S6-C7 -103°; S5-S6-C7-O8 73°,0.75
4,C1-C2-C3-C4 -116°; C2-C3-C4-S5 -176°; C3-C4-S5-S6 176°; C4-S5-S6-C7 86°; S5-S6-C7-O8 -66°,0.86
5,C1-C2-C3-C4 -125°; C2-C3-C4-S5 62°; C3-C4-S5-S6 79°; C4-S5-S6-C7 -94°; S5-S6-C7-O8 89°,1.10

C=CCCSSC[Si](C)(C)C:

conformer,shape,ΔE (kcal/mol)
1,C1-C2-C3-C4 -116°; C2-C3-C4-S5 -177°; C3-C4-S5-S6 68°; C4-S5-S6-C7 84°; S5-S6-C7-Si8 179°,0.00
2,C1-C2-C3-C4 -116°; C2-C3-C4-S5 180°; C3-C4-S5-S6 -67°; C4-S5-S6-C7 -84°; S5-S6-C7-Si8 -179°,0.01
3,C1-C2-C3-C4 -121°; C2-C3-C4-S5 -62°; C3-C4-S5-S6 -63°; C4-S5-S6-C7 95°; S5-S6-C7-Si8 -179°,0.20
4,C1-C2-C3-C4 -118°; C2-C3-C4-S5 179°; C3-C4-S5-S6 62°; C4-S5-S6-C7 -95°; S5-S6-C7-Si8 180°,0.22
5,C1-C2-C3-C4 -1°; C2-C3-C4-S5 -180°; C3-C4-S5-S6 68°; C4-S5-S6-C7 84°; S5-S6-C7-Si8 -179°,0.37

C=CCCSSCc1ccc(C#N)cc1:

conformer,shape,ΔE (kcal/mol)
1,C1-C2-C3-C4 -118°; C2-C3-C4-S5 -177°; C3-C4-S5-S6 61°; C4-S5-S6-C7 90°; S5-S6-C7-C8 -60°,0.00
2,C1-C2-C3-C4 1°; C2-C3-C4-S5 -176°; C3-C4-S5-S6 61°; C4-S5-S6-C7 88°; S5-S6-C7-C8 -59°,0.01
3,C1-C2-C3-C4 -117°; C2-C3-C4-S5 -63°; C3-C4-S5-S6 -59°; C4-S5-S6-C7 -90°; S5-S6-C7-C8 60°,0.45
4,C1-C2-C3-C4 -123°; C2-C3-C4-S5 62°; C3-C4-S5-S6 57°; C4-S5-S6-C7 90°; S5-S6-C7-C8 -59°,0.53
5,C1-C2-C3-C4 -120°; C2-C3-C4-S5 -175°; C3-C4-S5-S6 -83°; C4-S5-S6-C7 105°; S5-S6-C7-C8 -70°,1.13